Electron affinities of radicals, calculated (isolated molecules, 298.15 K, machine-learned potential, ±0.6 kcal/mol)

| radical | anion | electron affinity (kcal/mol) |
| --- | --- | --- |
| [CH2]S(=O)(=O)CNC(=O)c1cccc(C(N)=O)c1 | [CH2-]S(=O)(=O)CNC(=O)c1cccc(C(N)=O)c1 | 69.6 |
| CS(=O)(=O)[CH]NC(=O)c1cccc(C(N)=O)c1 | CS(=O)(=O)[CH-]NC(=O)c1cccc(C(N)=O)c1 | 52.4 |
| CS(=O)(=O)C[N]C(=O)c1cccc(C(N)=O)c1 | CS(=O)(=O)C[N-]C(=O)c1cccc(C(N)=O)c1 | 91.7 |
| CS(=O)(=O)CNC(=O)c1cccc(C([NH])=O)c1 | CS(=O)(=O)CNC(=O)c1cccc(C([NH-])=O)c1 | 81.6 |